Proton affinities, calculated (isolated molecules, 298.15 K, ±2 kJ/mol)

O=[N+]([O-])NC1CCCC(C2CC2)C1

| ion formed | atom | proton affinity (kJ/mol) |
| --- | --- | --- |
| O=[N+]([O-])[NH2+]C1CCCC(C2CC2)C1 | N | 815.0 |

COc1ncccc1C(C)=O

| ion formed | atom | proton affinity (kJ/mol) |
| --- | --- | --- |
| COc1[nH+]cccc1C(C)=O | N | 903.7 |
| COc1ncccc1C(C)=[OH+] | O | 899.3 |

C#CC(C)NC(=O)c1ccccc1

| ion formed | atom | proton affinity (kJ/mol) |
| --- | --- | --- |
| C#CC(C)NC(=[OH+])c1ccccc1 | O | 907.8 |

O=Cc1cccc(OCO)c1

| ion formed | atom | proton affinity (kJ/mol) |
| --- | --- | --- |
| OCOc1cccc(C=[OH+])c1 | O | 850.3 |
| O=Cc1cccc([OH+]CO)c1 | O | 773.1 |
| O=Cc1cccc(OC[OH2+])c1 | O | 766.7 |

C=CCNCCN

| ion formed | atom | proton affinity (kJ/mol) |
| --- | --- | --- |
| C=CC[NH2+]CCN | N | 980.7 |
| C=CCNCC[NH3+] | N | 957.7 |

CS(=O)(=O)CNc1cccc(S(C)(=O)=O)c1

| ion formed | atom | proton affinity (kJ/mol) |
| --- | --- | --- |
| CS(=O)(=O)CNc1cccc(S(C)(=O)=[OH+])c1 | O | 873.9 |
| CS(=O)(=O)C[NH2+]c1cccc(S(C)(=O)=O)c1 | N | 857.5 |

COC1(N)CCNC1

| ion formed | atom | proton affinity (kJ/mol) |
| --- | --- | --- |
| COC1(N)CC[NH2+]C1 | N | 966.7 |
| COC1([NH3+])CCNC1 | N | 937.7 |

CC(=O)CC1CCC(OC(F)(F)F)CC1

| ion formed | atom | proton affinity (kJ/mol) |
| --- | --- | --- |
| CC(=[OH+])CC1CCC(OC(F)(F)F)CC1 | O | 827.8 |

COOCc1ccncc1

| ion formed | atom | proton affinity (kJ/mol) |
| --- | --- | --- |
| COOCc1cc[nH+]cc1 | N | 952.0 |
| CO[OH+]Cc1ccncc1 | O | 764.4 |
| C[OH+]OCc1ccncc1 | O | 761.7 |